## Reaction enthalpies from bond strengths, computed (isolated molecules, 298.15 K, bond dissociation enthalpies in kJ/mol, ±2 kJ/mol)

FC(F)(F)C1COO1 + ClCl → FC(F)(F)C1OOC1Cl + Cl
Broken: C-H in FC(F)(F)C1COO1 405.8, Cl-Cl in ClCl 242.0
Formed: C-Cl in FC(F)(F)C1OOC1Cl 342.6, H-Cl in Cl 431.1
ΔH = 647.8 - 773.7 = -125.9 kJ/mol